# Reaction thermochemistry (calculated, gas phase, 298.15 K, machine-learned potential, ±2 kJ/mol)

| reaction | type | reaction enthalpy (kJ/mol) |
| --- | --- | --- |
| C=CCCC(N)O + bromine, BrBr = NC(O)CCC(Br)CBr | addition of bromine to the C=C bond | -124.5 |
| C=CCCC(N)O = C=CCCC(N)=O + hydrogen, [H][H] | loss of hydrogen from the alcohol | 4.8 |
| C=CCCC(N)O + chlorine, ClCl = C=CC(Cl)CC(N)O + hydrogen chloride, Cl | chlorination of a saturated carbon | -127.6 |
| C=CCCC(N)O + methane, C = ethylene, C=C + CCCC(N)O | exchange of groups with methane | 23.5 |